Bonds broken and formed, computed (gas phase, 298.15 K, bond dissociation enthalpies in kcal/mol, ±0.5 kcal/mol):

CC(=O)NC(=O)CC=O + water (O) → O=CCC(=O)NO + acetaldehyde (CC=O)
Broken: N-C in CC(=O)NC(=O)CC=O 101.0, O-H in water (O) 118.6
Formed: N-O in O=CCC(=O)NO 72.4, C-H in acetaldehyde (CC=O) 89.1
ΔH = 219.6 - 161.5 = 58.1 kcal/mol